## Conformers, computed (isolated molecules, atoms numbered as in the SMILES, hydrogens last, ±0.004 eV)

### C[C@@H](CO)NC(=O)c1ccccc1

conformer  shape                                                                                                                     relative energy (eV)
1          C1-C2-C3-O4 -154°; C2-C3-O4-H20 -46°; C1-C2-N5-C6 171°; C2-N5-C6-O7 7°; N5-C6-C8-C9 -26°; hydrogen bond O4-H···O7 1.84 Å  0.000
2          C1-C2-C3-O4 67°; C2-C3-O4-H20 177°; C1-C2-N5-C6 80°; C2-N5-C6-O7 6°; N5-C6-C8-C9 162°                                     0.026
3          C1-C2-C3-O4 174°; C2-C3-O4-H20 65°; C1-C2-N5-C6 75°; C2-N5-C6-O7 -8°; N5-C6-C8-C9 21°                                     0.042
4          C1-C2-C3-O4 -65°; C2-C3-O4-H20 -79°; C1-C2-N5-C6 156°; C2-N5-C6-O7 4°; N5-C6-C8-C9 157°                                   0.063
5          C1-C2-C3-O4 -60°; C2-C3-O4-H20 -160°; C1-C2-N5-C6 160°; C2-N5-C6-O7 0°; N5-C6-C8-C9 25°                                   0.088

### C[C@@H](Cc1ccccc1)NC(=O)c1ccccc1

conformer  shape                                                                                            relative energy (eV)
1          C1-C2-C3-C4 65°; C2-C3-C4-C5 -89°; C1-C2-N10-C11 159°; C2-N10-C11-O12 -8°; N10-C11-C13-C14 152°  0.000
2          C1-C2-C3-C4 64°; C2-C3-C4-C5 87°; C1-C2-N10-C11 163°; C2-N10-C11-O12 -7°; N10-C11-C13-C14 22°    0.002
3          C1-C2-C3-C4 -67°; C2-C3-C4-C5 105°; C1-C2-N10-C11 162°; C2-N10-C11-O12 -5°; N10-C11-C13-C14 23°  0.027
4          C1-C2-C3-C4 -70°; C2-C3-C4-C5 103°; C1-C2-N10-C11 158°; C2-N10-C11-O12 2°; N10-C11-C13-C14 -24°  0.030
5          C1-C2-C3-C4 69°; C2-C3-C4-C5 91°; C1-C2-N10-C11 96°; C2-N10-C11-O12 3°; N10-C11-C13-C14 -158°    0.038

### C[C@@H](F)NC(=O)c1ccccc1

conformer  shape                                                   relative energy (eV)
1          C1-C2-N4-C5 146°; C2-N4-C5-O6 -8°; N4-C5-C7-C8 154°     0.000
2          C1-C2-N4-C5 87°; C2-N4-C5-O6 -7°; N4-C5-C7-C8 -162°     0.079
3          C1-C2-N4-C5 141°; C2-N4-C5-O6 -166°; N4-C5-C7-C8 -142°  0.083
4          C1-C2-N4-C5 -53°; C2-N4-C5-O6 8°; N4-C5-C7-C8 156°      0.112
5          C1-C2-N4-C5 169°; C2-N4-C5-O6 145°; N4-C5-C7-C8 142°    0.122

### C[C@@H](NC(=O)c1ccccc1)C(N)=O

conformer  shape                                                                                                                           relative energy (eV)
1          C1-C2-N3-C4 -154°; C2-N3-C4-O5 -1°; N3-C4-C6-C7 -22°; C1-C2-C12-N13 164°; C2-C12-N13-H25 172°; hydrogen bond N13-H···O5 2.03 Å  0.000
2          C1-C2-N3-C4 -153°; C2-N3-C4-O5 -3°; N3-C4-C6-C7 26°; C1-C2-C12-N13 166°; C2-C12-N13-H25 173°; hydrogen bond N13-H···O5 2.03 Å   0.007
3          C1-C2-N3-C4 -82°; C2-N3-C4-O5 5°; N3-C4-C6-C7 -21°; C1-C2-C12-N13 67°; C2-C12-N13-H25 6°                                        0.050

### CC[C@@H](C)NC(=O)c1ccccc1

conformer  shape                                                                 relative energy (eV)
1          C1-C2-C3-C4 173°; C2-C3-N5-C6 158°; C3-N5-C6-O7 -5°; N5-C6-C8-C9 24°  0.000
2          C1-C2-C3-C4 66°; C2-C3-N5-C6 76°; C3-N5-C6-O7 5°; N5-C6-C8-C9 158°    0.012
3          C1-C2-C3-C4 61°; C2-C3-N5-C6 159°; C3-N5-C6-O7 -5°; N5-C6-C8-C9 23°   0.018
4          C1-C2-C3-C4 -60°; C2-C3-N5-C6 75°; C3-N5-C6-O7 4°; N5-C6-C8-C9 157°   0.021
5          C1-C2-C3-C4 -61°; C2-C3-N5-C6 157°; C3-N5-C6-O7 -5°; N5-C6-C8-C9 24°  0.042

### CCC(CC)NC(=O)c1ccccc1

conformer  shape                                                                                      relative energy (eV)
1          C1-C2-C3-C4 68°; C2-C3-C4-C5 -173°; C2-C3-N6-C7 78°; C3-N6-C7-O8 4°; N6-C7-C9-C10 -23°     0.000
2          C1-C2-C3-C4 61°; C2-C3-C4-C5 169°; C2-C3-N6-C7 -76°; C3-N6-C7-O8 -4°; N6-C7-C9-C10 -156°   0.005
3          C1-C2-C3-C4 62°; C2-C3-C4-C5 -180°; C2-C3-N6-C7 136°; C3-N6-C7-O8 -1°; N6-C7-C9-C10 -155°  0.010
4          C1-C2-C3-C4 -57°; C2-C3-C4-C5 -57°; C2-C3-N6-C7 -154°; C3-N6-C7-O8 -2°; N6-C7-C9-C10 25°   0.010
5          C1-C2-C3-C4 177°; C2-C3-C4-C5 -178°; C2-C3-N6-C7 -65°; C3-N6-C7-O8 2°; N6-C7-C9-C10 154°   0.028